Calculated acidities (isolated molecules, 298.15 K, ±2 kJ/mol):

COC1CCC(C(C)=O)C(OC(C)=O)C1

ion formed,atom,deprotonation enthalpy (kJ/mol)
[CH2-]C(=O)C1CCC(OC)CC1OC(C)=O,C,1508
[CH2-]C(=O)OC1CC(OC)CCC1C(C)=O,C,1516

C=CCNC=CO

ion formed,atom,deprotonation enthalpy (kJ/mol)
C=CCNC=C[O-],O,1479
C=CC[N-]C=CO,N,1532

NC(CS)CCl

ion formed,atom,deprotonation enthalpy (kJ/mol)
NC(C[S-])CCl,S,1442

N#CCOC(=S)CCC(=O)O

ion formed,atom,deprotonation enthalpy (kJ/mol)
N#CCOC(=S)CCC(=O)[O-],O,1396
N#CCOC(=S)C[CH-]C(=O)O,C,1470
N#C[CH-]OC(=S)CCC(=O)O,C,1479

NCC1CC(CO)C(=O)O1

ion formed,atom,deprotonation enthalpy (kJ/mol)
NCC1C[C-](CO)C(=O)O1,C,1505
NCC1CC(C[O-])C(=O)O1,O,1523
[NH-]CC1CC(CO)C(=O)O1,N,1591

C#CCCC(=O)C=CC=O

ion formed,atom,deprotonation enthalpy (kJ/mol)
C#CC[CH-]C(=O)C=CC=O,C,1436
[C-]#CCCC(=O)C=CC=O,C,1535

CC(=O)N1COCC2CNCCCC21

ion formed,atom,deprotonation enthalpy (kJ/mol)
[CH2-]C(=O)N1COCC2CNCCCC21,C,1555
CC(=O)N1COCC2C[N-]CCCC21,N,1576